# Calculated conformers (isolated molecules, atoms numbered as in the SMILES, hydrogens last, ±0.4 kJ/mol)

## CSc1oc(O)c(OC[C@H](Cl)CCO)c1F

conformer: shape, ΔE (kJ/mol)
1: C1-S2-C3-O4 -80°; O4-C5-O6-H20 167°; C5-C7-O8-C9 109°; C7-O8-C9-C10 -65°; O8-C9-C10-Cl11 -56°, 0.00
2: C1-S2-C3-O4 -84°; O4-C5-O6-H20 -9°; C5-C7-O8-C9 -63°; C7-O8-C9-C10 -159°; O8-C9-C10-Cl11 -177°, 8.17
3: C1-S2-C3-O4 83°; O4-C5-O6-H20 29°; C5-C7-O8-C9 10°; C7-O8-C9-C10 180°; O8-C9-C10-Cl11 -163°, 11.77
4: C1-S2-C3-O4 83°; O4-C5-O6-H20 -177°; C5-C7-O8-C9 -180°; C7-O8-C9-C10 -180°; O8-C9-C10-Cl11 -174°, 12.92
5: C1-S2-C3-O4 84°; O4-C5-O6-H20 6°; C5-C7-O8-C9 -7°; C7-O8-C9-C10 -175°; O8-C9-C10-Cl11 71°, 16.23

## CSc1oc2c(c1OC(F)(F)F)[C@H](C)CCC2

1: C1-S2-C3-O4 76°; C6-C7-O8-C9 -85°; C7-O8-C9-F10 61°, 0.00
2: C1-S2-C3-O4 -73°; C6-C7-O8-C9 -86°; C7-O8-C9-F10 -60°, 1.50
3: C1-S2-C3-O4 77°; C6-C7-O8-C9 -90°; C7-O8-C9-F10 -60°, 1.79
4: C1-S2-C3-O4 -71°; C6-C7-O8-C9 -90°; C7-O8-C9-F10 62°, 3.38

## CSc1occ2c1[C@](CCO)(NO)CCS2

1: C1-S2-C3-O4 -77°; C7-C8-C9-C10 170°; C8-C9-C10-O11 62°; C9-C10-O11-H25 -36°; C7-C8-N12-O13 -53°, 0.00
2: C1-S2-C3-O4 -92°; C7-C8-C9-C10 173°; C8-C9-C10-O11 55°; C9-C10-O11-H25 38°; C7-C8-N12-O13 89°; hydrogen bond O11-H···O13 2.04 Å, 11.75
3: C1-S2-C3-O4 81°; C7-C8-C9-C10 59°; C8-C9-C10-O11 79°; C9-C10-O11-H25 62°; C7-C8-N12-O13 171°, 17.13
4: C1-S2-C3-O4 50°; C7-C8-C9-C10 46°; C8-C9-C10-O11 169°; C9-C10-O11-H25 177°; C7-C8-N12-O13 -172°, 18.46